## Conformers of C1CN[C@H]2[C@H](C1)CN[C@@H]1CCOCS[C@H]21, calculated (gas phase, atoms numbered as in the SMILES, hydrogens last, ±0.1 kcal/mol)

conformer	shape	energy above the lowest (kcal/mol)
1	C15 on C4 equatorial; C7 on C5 equatorial; N3 on C4 equatorial; C6 on C5 equatorial; C10 on C9 axial; S14 on C15 equatorial	0.00
2	differs in other angles	6.08
3	differs in other angles	6.67